Reaction energies (calculated, isolated molecules, 298.15 K, ±1.8 to 4 kJ/mol)

reaction,type,heat of reaction (kJ/mol),Gibbs energy of reaction (kJ/mol),log10 K
CN1COCC(N)C1 + chlorine (ClCl) ⇌ CN1COCC(N)C1Cl + hydrogen chloride (Cl),chlorination of a saturated carbon,-151.2,-148.6,26.0
CN1COCC(N)C1 + chlorine (ClCl) ⇌ CN1COC(Cl)C(N)C1 + hydrogen chloride (Cl),chlorination of a saturated carbon,-143.3,-139.9,24.5
BrCNc1cccc(Cc2ccccc2)c1 + nitric acid (O[N+](=O)[O-]) ⇌ O=[N+]([O-])c1cccc(Cc2cccc(NCBr)c2)c1 + water (O),nitration of the aromatic ring with nitric acid,-130.7,-122.8,21.5
BrCNc1cccc(Cc2ccccc2)c1 + chlorine (ClCl) ⇌ ClC(c1ccccc1)c1cccc(NCBr)c1 + hydrogen chloride (Cl),chlorination of a saturated carbon,-119.5,-116.0,20.3
C=C(C)C=CO + hydrogen ([H][H]) ⇌ CC(C)C=CO,hydrogenation of the C=C bond,-101.7,-67.2,11.8
C=C(C)C=CO + hydrogen bromide (Br) ⇌ CC(C)(Br)C=CO,addition of hydrogen bromide to the C=C bond,-64.9,-17.9,3.1
Fc1cccc(C(F)(F)F)c1 + methane (C) ⇌ Cc1cccc(F)c1 + fluoroform (FC(F)F),exchange of groups with methane,18.2,8.0,-1.4
Fc1cccc(C(F)(F)F)c1 + nitric acid (O[N+](=O)[O-]) ⇌ O=[N+]([O-])c1ccc(C(F)(F)F)cc1F + water (O),nitration of the aromatic ring with nitric acid,-89.3,-84.0,14.7
CN(C(=O)c1cnc(C=O)nn1)c1nnon1 + methane (C) ⇌ CN(C=O)c1nnon1 + Cc1cnc(C=O)nn1,exchange of groups with methane,-4.4,-17.3,3.0
CN(C(=O)c1cnc(C=O)nn1)c1nnon1 + methylamine (CN) ⇌ CN=Cc1ncc(C(=O)N(C)c2nnon2)nn1 + water (O),imine formation with methylamine,-35.2,-29.3,5.1
CC(=O)C1CNCCCC(OC(=O)c2nnn[nH]2)C1N + water (O) ⇌ CC(=O)C1CNCCCC(O)C1N + O=C(O)c1nnn[nH]1,hydrolysis of the C(=O)-O bond,26.8,17.3,-3.0
CC(=O)C1CNCCCC(OC(=O)c2nnn[nH]2)C1N + methane (C) ⇌ CC1CNCCCC(OC(=O)c2nnn[nH]2)C1N + acetaldehyde (CC=O),exchange of groups with methane,32.1,21.3,-3.7
CSCC(C)C(C)C + chlorine (ClCl) ⇌ CSCC(CCl)C(C)C + hydrogen chloride (Cl),chlorination of a saturated carbon,-120.5,-118.7,20.8
CSCC(C)C(C)C + methane (C) ⇌ CCC(C)C + CCSC,exchange of groups with methane,14.0,2.7,-0.5
COCC(=O)C(C)=O + hydroxylamine (NO) ⇌ COCC(=O)C(C)=NO + water (O),oxime formation,-63.6,-56.4,9.9
COCC(=O)C(C)=O + hydrogen cyanide (C#N) ⇌ COCC(O)(C#N)C(C)=O,addition of hydrogen cyanide to the carbonyl group,-67.5,-18.9,3.3